Effects of one substituent, computed (gas phase, 298.15 K, ±0.02 eV)

Bond dissociation enthalpy

substituent: molecule; product; bond dissociation enthalpy (eV)
fluoro: CS(=O)c1ncccc1F; CS(=O)c1nc[c]cc1F + [H]; 4.929
vinyl: C=Cc1cccnc1S(C)=O; C=Cc1c[c]cnc1S(C)=O + [H]; 4.920
2-thienyl: CS(=O)c1ncccc1-c1cccs1; CS(=O)c1nc[c]cc1-c1cccs1 + [H]; 4.923
ethynyl: C#Cc1cccnc1S(C)=O; C#Cc1c[c]cnc1S(C)=O + [H]; 4.931
silyl: CS(=O)c1ncccc1[SiH3]; CS(=O)c1nc[c]cc1[SiH3] + [H]; 4.928
H: CS(=O)c1ccccn1; CS(=O)c1cc[c]cn1 + [H]; 4.940

carbamoyl: NC(=O)CNC(=O)NCBr; NC(=O)[CH]NC(=O)NCBr + [H]; 3.666
nitro: O=C(NCBr)NC[N+](=O)[O-]; O=C(N[CH][N+](=O)[O-])NCBr + [H]; 3.836
bromo: O=C(NCBr)NCBr; O=C(N[CH]Br)NCBr + [H]; 4.226
acetyl: CC(=O)CNC(=O)NCBr; CC(=O)[CH]NC(=O)NCBr + [H]; 3.525
methylsulfonyl: CS(=O)(=O)CNC(=O)NCBr; CS(=O)(=O)[CH]NC(=O)NCBr + [H]; 4.083
fluoro: O=C(NCF)NCBr; O=C(N[CH]F)NCBr + [H]; 4.284
ethyl: CCCNC(=O)NCBr; CC[CH]NC(=O)NCBr + [H]; 4.095
methoxy: COCNC(=O)NCBr; CO[CH]NC(=O)NCBr + [H]; 4.186
H: CNC(=O)NCBr; [CH2]NC(=O)NCBr + [H]; 4.108
acetoxy: CC(=O)OCNC(=O)NCBr; CC(=O)O[CH]NC(=O)NCBr + [H]; 4.280
chloro: O=C(NCCl)NCBr; O=C(N[CH]Cl)NCBr + [H]; 4.143
cyclopropyl: O=C(NCBr)NCC1CC1; O=C(N[CH]C1CC1)NCBr + [H]; 4.064
trifluoromethyl: O=C(NCBr)NCC(F)(F)F; O=C(N[CH]C(F)(F)F)NCBr + [H]; 4.132
formyl: O=CCNC(=O)NCBr; O=C[CH]NC(=O)NCBr + [H]; 3.456
methyl: CCNC(=O)NCBr; C[CH]NC(=O)NCBr + [H]; 4.076
hydroxy: O=C(NCO)NCBr; O=C(N[CH]O)NCBr + [H]; 4.220
amino: NCNC(=O)NCBr; N[CH]NC(=O)NCBr + [H]; 4.020
carboxy: O=C(O)CNC(=O)NCBr; O=C(O)[CH]NC(=O)NCBr + [H]; 3.615
hydroxymethyl: O=C(NCBr)NCCO; O=C(N[CH]CO)NCBr + [H]; 4.061
mercapto: O=C(NCS)NCBr; O=C(N[CH]S)NCBr + [H]; 4.056
tert-butyl: CC(C)(C)CNC(=O)NCBr; CC(C)(C)[CH]NC(=O)NCBr + [H]; 4.135
vinyl: C=CCNC(=O)NCBr; C=C[CH]NC(=O)NCBr + [H]; 3.468
methoxycarbonyl: COC(=O)CNC(=O)NCBr; COC(=O)[CH]NC(=O)NCBr + [H]; 3.657
aminomethyl: NCCNC(=O)NCBr; NC[CH]NC(=O)NCBr + [H]; 4.034
acetamido: CC(=O)NCNC(=O)NCBr; CC(=O)N[CH]NC(=O)NCBr + [H]; 4.046
dimethylamino: CN(C)CNC(=O)NCBr; CN(C)[CH]NC(=O)NCBr + [H]; 4.032
phenyl: O=C(NCBr)NCc1ccccc1; O=C(N[CH]c1ccccc1)NCBr + [H]; 3.606
isopropyl: CC(C)CNC(=O)NCBr; CC(C)[CH]NC(=O)NCBr + [H]; 4.141
methylthio: CSCNC(=O)NCBr; CS[CH]NC(=O)NCBr + [H]; 4.023
ethynyl: C#CCNC(=O)NCBr; C#C[CH]NC(=O)NCBr + [H]; 3.608
cyano: N#CCNC(=O)NCBr; N#C[CH]NC(=O)NCBr + [H]; 3.694
benzyl: O=C(NCBr)NCCc1ccccc1; O=C(N[CH]Cc1ccccc1)NCBr + [H]; 4.101

Proton affinity

substituent: molecule; product; proton affinity (eV)
H: NC(=S)NCF; NC(=[SH+])NCF; 9.194
dimethylamino: CN(C)NC(=S)NCF; CN(C)NC(=[SH+])NCF; 9.478
hydroxymethyl: OCNC(=S)NCF; OCNC(=[SH+])NCF; 9.174
formyl: O=CNC(=S)NCF; O=CNC(=[SH+])NCF; 8.867
phenyl: FCNC(=S)Nc1ccccc1; FCNC(=[SH+])Nc1ccccc1; 9.491
amino: NNC(=S)NCF; NNC(=[SH+])NCF; 9.356
ethyl: CCNC(=S)NCF; CCNC(=[SH+])NCF; 9.418
nitro: O=[N+]([O-])NC(=S)NCF; O=[N+]([O-])NC(=[SH+])NCF; 8.558